# Isomers (computed, isolated molecules, 298.15 K)

## C18H33N3O2 (±0.3 kcal/mol)

isomer: enthalpy above the lowest of these (kcal/mol)
- CC[C@H]1CNCC[C@H]1OC(=O)[C@@H]1CC[C@@H]2CNCCN[C@H]2CC1: 1.9
- CC[C@H]1CNCC[C@H]1OC(=O)[C@H]1CC[C@H]2CNCCN[C@H]2CC1: 5.8
- CC[C@H]1CNCC[C@H]1OC(=O)[C@H]1CC[C@@H]2CNCCN[C@@H]2CC1: 6.6
- CC[C@H]1CNCC[C@H]1OC(=O)[C@@H]1CC[C@H]2CNCCN[C@@H]2CC1: 0.0

## C10H10N2OS (±0.6 kcal/mol)

- C[S@](=O)c1ccc(-c2ccncc2)[nH]1: 30.5
- CC(=O)Nc1ccc(-c2cccs2)[nH]1: 0.0
- C[S@](=O)C(=N)Cc1ccc(C#N)cc1: 35.6

## C7H13BO3 (±0.2 kcal/mol)

- OB(O)[C@]12CCC[C@H]1COC2: 0.0
- OB(O)[C@]12CCC[C@@H]1COC2: 9.1

## C8H9BrO3S (±0.6 kcal/mol)

- COc1cccc(S(C)(=O)=O)c1Br: 10.8
- CS(=O)(=O)COc1cccc(Br)c1: 7.4
- CS(=O)(=O)c1cccc(OCBr)c1: 3.6
- CS(=O)(=O)c1cc(Br)cc(CO)c1: 0.0

## C4H11BN2O4 (±0.2 kcal/mol)

- NN[C@H]1COCO[C@@H]1B(O)O: 1.7
- NN[C@H]1COCO[C@H]1B(O)O: 0.0

## C9H16N10OS (±0.3 kcal/mol)

- CNC[C@H](NN)c1nnnn1C[C@H](C(C)=O)c1nnns1: 0.1
- CNC[C@H](NN)c1nnnn1C[C@@H](C(C)=O)c1nnns1: 0.0